Calculated positions (Å) and forces (kJ/mol/Å, ±0.9), one bond to hydrogen stretched or pressed. Atoms in the order of the SMILES, hydrogens last

molecule                            bond     relaxed length (Å)  length (Å)  force on H, away from its neighbour (kJ/mol/Å)  energy above the relaxed shape (kJ/mol)
COc1ccc(CC(=O)NO)cc1                C13–H24  1.080               0.993       385.6                                           15.5
COC(Br)(C[C@@H]1CO1)OC              C7–H17   1.081               1.407       -445.5                                          98.1
O/C=N\CCCO                          C6–H15   1.089               1.002       356.5                                           14.2
CC(C)/C=C/C=N/[C@@H]1CO1            C3–H15   1.088               1.414       -433.3                                          95.3
CC(=O)CC/C=C\Cc1ccccc1              C4–H18   1.092               1.310       -372.6                                          49.8
CC#C[C@@](O)(COC(C)=O)OC            C9–H20   1.088               1.415       -442.0                                          97.5
C=C[C@@H](NC(C)=O)OC(=O)C[S@](C)=O  C6–H21   1.086               1.196       -263.8                                          16.0

COc1ccc(CC(=O)NO)cc1:

atom x y z Fx Fy Fz
C1 -3.251 1.382 2.172 -0.1 3.7 0.3
O2 -2.024 1.956 1.760 1.6 -0.9 -0.5
C3 -1.088 1.112 1.257 -1.8 -10.0 -1.8
C4 -1.256 -0.263 1.124 0.5 0.8 -0.1
C5 -0.222 -1.031 0.587 -1.5 -2.3 0.8
C6 0.977 -0.458 0.185 2.5 1.8 -1.3
C7 2.068 -1.285 -0.436 -0.1 2.0 1.8
C8 2.076 -1.311 -1.950 1.9 -2.5 -0.5
O9 2.987 -1.794 -2.611 -1.9 1.3 0.8
N10 0.975 -0.829 -2.569 0.1 0.2 -2.9
O11 1.068 -0.722 -3.953 -0.1 -0.1 1.9
C12 1.127 0.926 0.332 -4.2 -7.4 0.2
C13 0.112 1.705 0.858 -39.4 -367.1 -39.4
H14 -3.755 0.889 1.340 0.1 -0.7 -0.7
H15 -3.860 2.206 2.526 0.5 -1.2 0.4
H16 -3.098 0.667 2.981 0.0 -0.6 -0.1
H17 -2.171 -0.746 1.428 -1.1 -0.8 0.3
H18 -0.363 -2.099 0.482 0.0 2.6 0.2
H19 3.053 -0.926 -0.139 0.2 0.0 0.2
H20 2.001 -2.323 -0.109 0.1 -1.0 -0.5
H21 0.418 -0.097 -2.160 -0.3 0.1 -0.1
H22 1.943 -1.130 -4.106 -0.2 0.0 0.1
H23 2.055 1.396 0.030 0.6 1.2 0.0
H24 0.217 2.687 0.965 42.7 381.0 41.0

COC(Br)(C[C@@H]1CO1)OC:

atom x y z Fx Fy Fz
C1 -2.029 1.102 1.781 1.6 -2.5 -0.3
O2 -1.380 1.067 0.509 0.1 0.3 -1.6
C3 -0.867 -0.127 0.133 -1.3 0.6 3.1
Br4 -2.453 -1.376 -0.377 0.9 0.2 0.0
C5 -0.094 0.066 -1.159 -0.3 -0.2 -0.2
C6 1.136 0.903 -0.944 3.1 21.3 -5.2
C7 2.256 0.818 -1.878 234.3 300.1 1.9
O8 2.332 0.196 -0.592 11.8 12.3 -37.1
O9 -0.201 -0.692 1.174 1.2 -1.6 0.1
C10 0.470 -1.928 0.938 -2.5 0.1 0.5
H11 -2.492 2.080 1.840 -0.8 2.5 0.3
H12 -2.789 0.324 1.829 -0.4 -0.4 0.2
H13 -1.310 0.972 2.584 -0.3 0.0 -0.2
H14 0.181 -0.896 -1.583 -0.1 -1.3 -0.4
H15 -0.768 0.564 -1.853 -0.8 0.7 -1.4
H16 0.996 1.825 -0.394 -0.8 0.7 0.9
H17 3.105 1.926 -2.051 -270.1 -351.2 47.5
H18 2.194 0.129 -2.712 22.6 17.6 -7.4
H19 1.296 -1.791 0.245 1.0 0.0 -0.5
H20 0.851 -2.237 1.905 0.0 -0.2 0.0
H21 -0.236 -2.669 0.564 0.8 0.9 -0.2

O/C=N\CCCO:

atom x y z Fx Fy Fz
O1 0.635 -1.878 -2.370 -2.1 -0.7 -1.0
C2 1.335 -1.183 -1.449 2.3 0.2 1.2
N3 0.897 -0.366 -0.590 -1.5 0.1 0.5
C4 -0.542 -0.110 -0.547 0.0 1.9 0.7
C5 -0.861 1.016 0.425 0.5 -7.1 -5.7
C6 -0.324 0.758 1.825 132.1 -221.0 -214.5
O7 1.074 0.936 1.916 9.5 -3.7 -6.8
H8 -0.302 -1.673 -2.282 0.1 0.1 -0.5
H9 2.391 -1.404 -1.516 0.6 0.1 -0.1
H10 -0.922 0.152 -1.542 -0.2 -0.1 -1.0
H11 -1.062 -1.020 -0.221 0.4 0.2 -0.5
H12 -1.947 1.134 0.468 0.5 0.2 0.7
H13 -0.439 1.951 0.057 0.3 1.2 -0.4
H14 -0.611 -0.253 2.145 2.3 -4.3 -5.3
H15 -0.735 1.403 2.473 -145.2 231.2 229.2
H16 1.450 0.478 1.152 0.6 1.8 3.6

CC(C)/C=C/C=N/[C@@H]1CO1:

atom x y z Fx Fy Fz
C1 2.085 -0.744 2.554 7.2 -8.2 0.5
C2 0.982 -1.332 1.677 -29.4 -10.5 -20.0
C3 1.414 -2.679 1.100 -255.5 -131.7 -188.5
C4 0.635 -0.386 0.571 -2.7 2.0 1.9
C5 -0.569 0.168 0.381 0.7 1.7 0.3
C6 -0.832 1.075 -0.725 5.3 -4.6 1.2
N7 -1.990 1.583 -0.895 -4.7 3.6 -1.3
C8 -2.174 2.441 -2.010 1.9 -2.7 0.5
C9 -2.348 1.896 -3.353 -0.9 2.4 1.7
O10 -1.140 2.583 -2.985 0.3 0.1 0.4
H11 2.985 -0.561 1.964 1.0 0.3 0.2
H12 1.774 0.201 2.997 -1.4 -2.1 -2.0
H13 2.344 -1.433 3.358 0.7 1.5 -0.1
H14 0.088 -1.482 2.288 1.8 0.6 -0.3
H15 0.389 -3.252 0.312 316.3 172.8 240.5
H16 2.298 -2.557 0.471 -19.5 -10.6 -18.5
H17 1.666 -3.376 1.900 -21.5 -13.4 -13.2
H18 1.436 -0.144 -0.123 1.5 -0.2 -1.2
H19 -1.397 -0.042 1.048 0.0 -0.7 -0.1
H20 -0.008 1.299 -1.404 -0.4 0.4 -0.2
H21 -2.669 3.368 -1.751 -0.8 0.8 -0.1
H22 -2.966 2.412 -4.075 -0.5 0.4 -1.2
H23 -2.238 0.827 -3.482 0.6 -2.0 -0.2

CC(=O)CC/C=C\Cc1ccccc1:

atom x y z Fx Fy Fz
C1 -3.139 1.631 -0.967 0.6 1.6 -0.2
C2 -2.562 0.263 -0.732 -1.0 20.8 -18.8
O3 -2.190 -0.096 0.364 2.1 -7.2 -2.4
C4 -2.491 -0.661 -1.932 33.1 167.8 -260.0
C5 -1.359 -1.680 -1.827 3.4 11.9 -21.9
C6 -0.024 -1.038 -2.060 3.3 -0.5 1.8
C7 0.980 -0.914 -1.188 0.9 -0.6 -0.2
C8 1.008 -1.390 0.239 -0.2 -3.1 -1.0
C9 1.602 -0.348 1.153 -1.0 3.1 1.7
C10 0.787 0.603 1.768 2.1 -1.3 0.2
C11 1.341 1.584 2.585 -0.3 -2.0 -2.2
C12 2.715 1.630 2.793 -0.1 1.1 1.0
C13 3.535 0.687 2.183 -0.8 1.3 0.7
C14 2.978 -0.293 1.369 1.0 -3.5 -1.6
H15 -3.307 2.138 -0.022 -0.9 0.2 1.9
H16 -4.068 1.562 -1.533 0.4 -0.4 -0.3
H17 -2.436 2.207 -1.572 -1.4 -1.9 1.4
H18 -2.385 0.052 -3.026 -31.6 -202.9 310.9
H19 -3.461 -1.165 -1.985 -0.7 9.1 -17.1
H20 -1.404 -2.159 -0.851 -3.6 2.2 2.8
H21 -1.516 -2.456 -2.579 -0.6 0.9 0.9
H22 0.124 -0.629 -3.055 -1.7 -0.8 0.6
H23 1.886 -0.421 -1.526 -1.9 -0.5 0.4
H24 0.003 -1.639 0.575 0.5 0.0 0.2
H25 1.614 -2.298 0.299 -0.9 2.1 0.0
H26 -0.282 0.566 1.607 -0.6 0.4 0.3
H27 0.697 2.310 3.062 -0.1 0.8 0.4
H28 3.143 2.390 3.430 0.5 0.6 0.5
H29 4.603 0.711 2.345 0.7 -0.2 -0.4
H30 3.619 -1.032 0.901 -0.7 0.9 0.5

CC#C[C@@](O)(COC(C)=O)OC:

atom x y z Fx Fy Fz
C1 3.599 1.024 0.028 -2.4 -1.9 1.8
C2 2.217 0.657 0.318 7.0 2.7 -1.6
C3 1.072 0.367 0.556 -3.5 -1.4 1.4
C4 -0.310 -0.050 0.850 -0.7 -0.1 1.8
O5 -1.145 1.023 0.519 -2.2 -0.3 -1.3
C6 -0.681 -1.323 0.088 -1.6 -0.1 -0.2
O7 -0.702 -1.114 -1.323 1.2 2.9 2.6
C8 -1.866 -0.692 -1.845 17.9 -36.6 -13.3
C9 -1.769 -0.568 -3.333 60.8 -322.8 -138.3
O10 -2.851 -0.456 -1.188 -8.8 6.7 -2.0
O11 -0.462 -0.446 2.190 0.5 0.4 -0.9
C12 -0.108 0.551 3.138 -1.7 0.2 -0.3
H13 4.081 0.256 -0.573 0.7 0.0 -0.6
H14 3.639 1.964 -0.520 -0.4 0.4 -0.2
H15 4.165 1.141 0.950 0.0 0.3 -0.6
H16 -2.026 0.668 0.345 1.8 0.8 1.0
H17 0.071 -2.083 0.273 -0.6 0.4 -0.8
H18 -1.655 -1.661 0.435 1.1 0.4 0.1
H19 -0.938 0.085 -3.586 9.9 -24.2 -13.3
H20 -1.509 -1.840 -3.896 -81.1 397.0 176.6
H21 -2.698 -0.169 -3.724 0.7 -24.4 -12.0
H22 0.959 0.770 3.088 0.8 0.0 0.0
H23 -0.353 0.139 4.111 0.0 0.4 -0.1
H24 -0.675 1.465 2.968 0.3 -0.8 0.4

C=C[C@@H](NC(C)=O)OC(=O)C[S@](C)=O:

atom x y z Fx Fy Fz
C1 -1.000 1.649 2.119 1.9 -2.4 0.5
C2 -0.016 0.809 2.428 -0.6 0.0 1.9
C3 0.689 -0.080 1.450 1.7 2.0 -1.8
N4 0.417 -1.448 1.740 -3.4 -2.9 2.2
C5 1.226 -2.442 1.249 12.9 -4.2 0.4
C6 0.730 -3.847 1.477 183.2 -132.9 72.9
O7 2.266 -2.198 0.673 -3.4 1.1 0.5
O8 0.245 0.173 0.098 -0.1 -0.6 -0.3
C9 0.908 1.130 -0.567 0.8 -1.1 1.4
O10 1.805 1.790 -0.120 -0.4 0.7 -0.5
C11 0.393 1.262 -1.980 -0.5 1.2 1.5
S12 -1.406 1.055 -2.038 -1.4 1.9 0.3
C13 -1.572 1.612 -3.738 -0.1 2.4 0.8
O14 -1.974 2.127 -1.186 1.3 -1.7 -1.4
H15 -1.367 1.768 1.108 -0.3 0.6 -0.9
H16 -1.455 2.250 2.892 -0.8 1.1 0.6
H17 0.339 0.714 3.447 -0.5 0.3 -1.6
H18 1.766 0.071 1.471 -0.6 -0.4 0.1
H19 -0.502 -1.683 2.069 0.5 0.7 -0.3
H20 0.386 -4.246 0.524 6.8 -5.9 3.3
H21 1.645 -4.520 1.851 -201.8 148.5 -82.6
H22 -0.082 -3.897 2.198 4.7 -4.9 4.4
H23 0.845 0.486 -2.599 0.3 -1.0 -0.7
H24 0.655 2.249 -2.355 0.1 0.4 -0.3
H25 -1.208 2.636 -3.807 0.2 -1.4 0.4
H26 -1.016 0.948 -4.397 0.1 -1.1 -0.7
H27 -2.631 1.575 -3.977 -0.5 -0.3 -0.1